Calculated conformers of C[C@@H](c1cccc(O)c1)[C@H]1OO[C@@H]2[C@@H]1[C@H]([Si](C)(C)C)CCC[C@H]2O (gas phase, atoms numbered as in the SMILES, hydrogens last, ±0.1 kcal/mol)

| conformer | shape | energy above the lowest (kcal/mol) |
| --- | --- | --- |
| 1 | C1-C2-C3-C4 -129°; C6-C7-O8-H32 180°; C1-C2-C10-O11 50°; C14-C15-Si16-C17 -60°; C22-C23-O24-H54 174° | 0.00 |
| 2 | C1-C2-C3-C4 -108°; C6-C7-O8-H32 -180°; C1-C2-C10-O11 -52°; C14-C15-Si16-C17 -56°; C22-C23-O24-H54 175° | 0.12 |
| 3 | C1-C2-C3-C4 50°; C6-C7-O8-H32 -179°; C1-C2-C10-O11 49°; C14-C15-Si16-C17 64°; C22-C23-O24-H54 172° | 0.30 |
| 4 | C1-C2-C3-C4 69°; C6-C7-O8-H32 0°; C1-C2-C10-O11 -51°; C14-C15-Si16-C17 67°; C22-C23-O24-H54 174° | 0.69 |